**Computed proton affinities (isolated molecules, 298.15 K, machine-learned potential, ±0.7 kcal/mol)**

CCc1cccc(F)c1SC(C)C1CCC(C)CC1:

| ion formed | atom | proton affinity (kcal/mol) |
| --- | --- | --- |
| CCc1cccc(F)c1[SH+]C(C)C1CCC(C)CC1 | S | 210.3 |

CCc1cccc(N)c1S(=O)(=O)c1cc(C(F)(F)F)on1:

| ion formed | atom | proton affinity (kcal/mol) |
| --- | --- | --- |
| CCc1cccc([NH3+])c1S(=O)(=O)c1cc(C(F)(F)F)on1 | N | 215.3 |